## Conformers of COc1ccc(COC(=N)C[C@H]2CO2)cc1 (computed, isolated molecules, atoms numbered as in the SMILES, hydrogens last, ±0.1 kcal/mol)

conformer: shape, energy above the lowest (kcal/mol)
- 1: C1-O2-C3-C4 0°; C5-C6-C7-O8 104°; C6-C7-O8-C9 -82°; C7-O8-C9-N10 -9°; O8-C9-C11-C12 -78°, 0.00
- 2: C1-O2-C3-C4 1°; C5-C6-C7-O8 105°; C6-C7-O8-C9 -83°; C7-O8-C9-N10 -6°; O8-C9-C11-C12 -79°, 0.02
- 3: C1-O2-C3-C4 1°; C5-C6-C7-O8 -93°; C6-C7-O8-C9 -176°; C7-O8-C9-N10 2°; O8-C9-C11-C12 -147°, 0.10
- 4: C1-O2-C3-C4 1°; C5-C6-C7-O8 -91°; C6-C7-O8-C9 -180°; C7-O8-C9-N10 -2°; O8-C9-C11-C12 -67°, 0.41
- 5: C1-O2-C3-C4 1°; C5-C6-C7-O8 -72°; C6-C7-O8-C9 -180°; C7-O8-C9-N10 1°; O8-C9-C11-C12 -61°, 0.58